# Conformers (calculated, isolated molecules, atoms numbered as in the SMILES, hydrogens last, ±0.004 eV)

## N#C/C(=N/[C@@H]1C[C@H](CO/C=N\O)CCO1)C1CCCCC1

conformer  shape                                                                                               energy above the lowest (eV)
1          C3-N4-C5-C6 -177°; C6-C7-C8-O9 179°; C7-C8-O9-C10 158°; C8-O9-C10-N11 30°; C10-N11-O12-H29 179°     0.000
2          C3-N4-C5-C6 -176°; C6-C7-C8-O9 -62°; C7-C8-O9-C10 89°; C8-O9-C10-N11 20°; C10-N11-O12-H29 179°      0.050
3          C3-N4-C5-C6 -178°; C6-C7-C8-O9 62°; C7-C8-O9-C10 -174°; C8-O9-C10-N11 -179°; C10-N11-O12-H29 -179°  0.058
4          C3-N4-C5-C6 -174°; C6-C7-C8-O9 58°; C7-C8-O9-C10 60°; C8-O9-C10-N11 28°; C10-N11-O12-H29 178°       0.063
5          C3-N4-C5-C6 86°; C6-C7-C8-O9 176°; C7-C8-O9-C10 100°; C8-O9-C10-N11 -170°; C10-N11-O12-H29 -179°    0.073

## COC(=O)c1cccc(NC(=O)CS(C)(=O)=O)c1

conformer  shape                                                                                                                           energy above the lowest (eV)
1          C1-O2-C3-O4 0°; O2-C3-C5-C6 0°; C8-C9-N10-C11 8°; C9-N10-C11-O12 -2°; N10-C11-C13-S14 -52°; hydrogen bond N10-H···O17 2.04 Å    0.000
2          C1-O2-C3-O4 0°; O2-C3-C5-C6 179°; C8-C9-N10-C11 172°; C9-N10-C11-O12 3°; N10-C11-C13-S14 53°; hydrogen bond N10-H···O17 2.04 Å  0.012
3          C1-O2-C3-O4 0°; O2-C3-C5-C6 2°; C8-C9-N10-C11 173°; C9-N10-C11-O12 2°; N10-C11-C13-S14 54°; hydrogen bond N10-H···O16 2.05 Å    0.032
4          C1-O2-C3-O4 0°; O2-C3-C5-C6 179°; C8-C9-N10-C11 -1°; C9-N10-C11-O12 1°; N10-C11-C13-S14 45°; hydrogen bond N10-H···O17 2.01 Å   0.080

## N#C[C@@H](CC(F)(F)F)C(F)F

conformer  shape                                                   energy above the lowest (eV)
1          C2-C3-C4-C5 -75°; C3-C4-C5-F6 -58°; C2-C3-C9-F10 -70°   0.000
2          C2-C3-C4-C5 -167°; C3-C4-C5-F6 -67°; C2-C3-C9-F10 -63°  0.032
3          C2-C3-C4-C5 -72°; C3-C4-C5-F6 64°; C2-C3-C9-F10 61°     0.033
4          C2-C3-C4-C5 66°; C3-C4-C5-F6 -56°; C2-C3-C9-F10 179°    0.062
5          C2-C3-C4-C5 -168°; C3-C4-C5-F6 163°; C2-C3-C9-F10 163°  0.095

## CC(=O)O[C@@H]1C[C@H]1N(C)C

conformer  shape                                                  energy above the lowest (eV)
1          C1-C2-O4-C5 -179°; C2-O4-C5-C6 158°; C6-C7-N8-C9 -82°  0.000
2          C1-C2-O4-C5 178°; C2-O4-C5-C6 -94°; C6-C7-N8-C9 -82°   0.051
3          C1-C2-O4-C5 -179°; C2-O4-C5-C6 38°; C6-C7-N8-C9 -82°   0.177
4          C1-C2-O4-C5 -178°; C2-O4-C5-C6 161°; C6-C7-N8-C9 153°  0.194
5          C1-C2-O4-C5 178°; C2-O4-C5-C6 -92°; C6-C7-N8-C9 151°   0.221

## NC(=O)[C@@H]1COC(=O)[C@@H]1[C@@H]1CO1

conformer  shape                                                                                  energy above the lowest (eV)
1          H13-N1-C2-O3 -9°; N1-C2-C4-C5 42°; C7-C9-C10-C11 19°; hydrogen bond N1-H···O12 2.14 Å  0.000
2          H13-N1-C2-O3 -9°; N1-C2-C4-C5 -172°; C7-C9-C10-C11 35°                                 0.054
3          H13-N1-C2-O3 154°; N1-C2-C4-C5 -179°; C7-C9-C10-C11 -101°                              0.094
4          H13-N1-C2-O3 179°; N1-C2-C4-C5 37°; C7-C9-C10-C11 163°                                 0.098

## NC(=O)[C@@H]1COC(=O)[C@@H]1[C@H]1CO1

conformer  shape                                                                                      energy above the lowest (eV)
1          H13-N1-C2-O3 163°; N1-C2-C4-C5 -167°; C7-C9-C10-C11 103°; hydrogen bond N1-H···O12 2.20 Å  0.000
2          H13-N1-C2-O3 8°; N1-C2-C4-C5 159°; C7-C9-C10-C11 83°; hydrogen bond N1-H···O12 2.08 Å      0.008
3          H13-N1-C2-O3 3°; N1-C2-C4-C5 40°; C7-C9-C10-C11 85°                                        0.103